**Bond lengths and angles, computed (gas phase, atoms numbered as in the SMILES, hydrogens last)**

**O=C(O)/C=C\C=N/C(F)F**

bond	length (Å)
O1=C2	1.205
C2-O3	1.347
C2-C4	1.482
C4=C5	1.343
C5-C6	1.469
C6=N7	1.280
N7-C8	1.424
C8-F9	1.362
C8-F10	1.344
O3-H11	0.966
C4-H12	1.080
C5-H13	1.081
C6-H14	1.082
C8-H15	1.091

angle	value (degrees)
O1-C2-O3	122.7
O1-C2-C4	127.3
O3-C2-C4	110.0
C2-C4-C5	125.9
C4-C5-C6	125.5
C5-C6-N7	126.4
C6-N7-C8	119.1
N7-C8-F9	111.3
N7-C8-F10	108.5
F9-C8-F10	106.7

**C[Si](C)(C)[C@H]1CC[C@H]2CCCCC[C@H](Nc3nccnn3)[C@@H]2N1**

bond	length (Å)
C1-Si2	1.874
Si2-C3	1.872
Si2-C4	1.867
Si2-C5	1.901
C5-C6	1.529
C6-C7	1.520
C7-C8	1.533
C8-C9	1.535
C9-C10	1.540
C10-C11	1.529
C11-C12	1.529
C12-C13	1.534
C13-C14	1.533
C14-N15	1.459
N15-C16	1.356
C16:N17	1.351
N17:C18	1.316
C18:C19	1.396
C19:N20	1.326
N20:N21	1.327
C14-C22	1.532
C22-N23	1.467
N23-C5	1.470
C22-C8	1.538
N21:C16	1.344
C1-H24	1.091
C1-H25	1.090
C1-H26	1.092
C3-H27	1.091
C3-H28	1.091
C3-H29	1.091
C4-H30	1.091
C4-H31	1.091
C4-H32	1.091
C5-H33	1.097
C6-H34	1.092
C6-H35	1.096
C7-H36	1.095
C7-H37	1.092
C8-H38	1.099
C9-H39	1.093
C9-H40	1.090
C10-H41	1.091
C10-H42	1.093
C11-H43	1.095
C11-H44	1.093
C12-H45	1.094
C12-H46	1.091
C13-H47	1.091
C13-H48	1.091
C14-H49	1.089
N15-H50	1.007
C18-H51	1.083
C19-H52	1.079
C22-H53	1.091
N23-H54	1.015

angle	value (degrees)
C1-Si2-C3	108.3
C1-Si2-C4	107.9
C1-Si2-C5	116.0
C3-Si2-C4	110.3
C3-Si2-C5	108.1
C4-Si2-C5	106.3
Si2-C5-C6	117.7
Si2-C5-N23	111.0
C6-C5-N23	112.4
C5-C6-C7	110.7
C6-C7-C8	111.8
C7-C8-C9	109.6
C7-C8-C22	109.2
C9-C8-C22	114.9

**C[Si](C)(C)[C@H]1CC[C@H]2CCCCC[C@@H](Nc3nccnn3)[C@@H]2N1**

bond	length (Å)
C1-Si2	1.868
Si2-C3	1.873
Si2-C4	1.865
Si2-C5	1.887
C5-C6	1.553
C6-C7	1.521
C7-C8	1.530
C8-C9	1.531
C9-C10	1.524
C10-C11	1.528
C11-C12	1.542
C12-C13	1.528
C13-C14	1.529
C14-N15	1.457
N15-C16	1.348
C16:N17	1.354
N17:C18	1.315
C18:C19	1.397
C19:N20	1.325
N20:N21	1.327
C14-C22	1.543
C22-N23	1.467
N23-C5	1.472
C22-C8	1.561
N21:C16	1.348
C1-H24	1.091
C1-H25	1.091
C1-H26	1.091
C3-H27	1.091
C3-H28	1.092
C3-H29	1.092
C4-H30	1.092
C4-H31	1.090
C4-H32	1.091
C5-H33	1.096
C6-H34	1.093
C6-H35	1.093
C7-H36	1.095
C7-H37	1.091
C8-H38	1.095
C9-H39	1.093
C9-H40	1.096
C10-H41	1.092
C10-H42	1.094
C11-H43	1.094
C11-H44	1.091
C12-H45	1.093
C12-H46	1.090
C13-H47	1.094
C13-H48	1.090
C14-H49	1.095
N15-H50	1.011
C18-H51	1.083
C19-H52	1.079
C22-H53	1.094
N23-H54	1.012

angle	value (degrees)
C1-Si2-C3	109.8
C1-Si2-C4	110.4
C1-Si2-C5	108.7
C3-Si2-C4	110.4
C3-Si2-C5	108.3
C4-Si2-C5	109.2
Si2-C5-C6	114.3
Si2-C5-N23	108.8
C6-C5-N23	113.0
C5-C6-C7	110.1
C6-C7-C8	111.8
C7-C8-C9	109.8
C7-C8-C22	110.0
C9-C8-C22	113.1

**C[Si](C)(C)[C@H]1CC[C@@H]2CCCCC[C@@H](Nc3nccnn3)[C@H]2N1**

bond	length (Å)
C1-Si2	1.865
Si2-C3	1.869
Si2-C4	1.872
Si2-C5	1.890
C5-C6	1.531
C6-C7	1.525
C7-C8	1.531
C8-C9	1.534
C9-C10	1.537
C10-C11	1.532
C11-C12	1.530
C12-C13	1.532
C13-C14	1.541
C14-N15	1.450
N15-C16	1.343
C16:N17	1.355
N17:C18	1.314
C18:C19	1.398
C19:N20	1.325
N20:N21	1.327
C14-C22	1.532
C22-N23	1.469
N23-C5	1.472
C22-C8	1.533
N21:C16	1.348
C1-H24	1.091
C1-H25	1.090
C1-H26	1.091
C3-H27	1.091
C3-H28	1.091
C3-H29	1.091
C4-H30	1.091
C4-H31	1.091
C4-H32	1.091
C5-H33	1.099
C6-H34	1.092
C6-H35	1.096
C7-H36	1.096
C7-H37	1.092
C8-H38	1.096
C9-H39	1.095
C9-H40	1.093
C10-H41	1.092
C10-H42	1.095
C11-H43	1.092
C11-H44	1.093
C12-H45	1.090
C12-H46	1.093
C13-H47	1.090
C13-H48	1.092
C14-H49	1.088
N15-H50	1.009
C18-H51	1.083
C19-H52	1.079
C22-H53	1.097
N23-H54	1.017

angle	value (degrees)
C1-Si2-C3	110.3
C1-Si2-C4	110.1
C1-Si2-C5	109.0
C3-Si2-C4	109.7
C3-Si2-C5	108.9
C4-Si2-C5	108.9
Si2-C5-C6	114.8
Si2-C5-N23	109.1
C6-C5-N23	112.2
C5-C6-C7	111.4
C6-C7-C8	111.8
C7-C8-C9	111.1
C7-C8-C22	107.6
C9-C8-C22	114.9

**C=C[C@H]1C=C1Cl**

bond	length (Å)
C1=C2	1.333
C2-C3	1.477
C3-C4	1.537
C4=C5	1.289
C5-Cl6	1.686
C5-C3	1.490
C1-H7	1.082
C1-H8	1.080
C2-H9	1.085
C3-H10	1.088
C4-H11	1.073

angle	value (degrees)
C1-C2-C3	123.7
C2-C3-C4	120.3
C2-C3-C5	120.8
C4-C3-C5	50.4
C3-C4-C5	62.9
C4-C5-Cl6	149.2
C4-C5-C3	66.7
Cl6-C5-C3	144.1

**CP(C)Oc1ncnc(Cl)c1S**

bond	length (Å)
C1-P2	1.823
P2-C3	1.824
P2-O4	1.707
O4-C5	1.336
C5:N6	1.322
N6:C7	1.335
C7:N8	1.325
N8:C9	1.327
C9-Cl10	1.721
C9:C11	1.387
C11-S12	1.749
C11:C5	1.407
C1-H13	1.091
C1-H14	1.088
C1-H15	1.090
C3-H16	1.087
C3-H17	1.091
C3-H18	1.090
C7-H19	1.081
S12-H20	1.338

angle	value (degrees)
C1-P2-C3	98.8
C1-P2-O4	93.2
C3-P2-O4	99.9
P2-O4-C5	119.0
O4-C5-N6	119.0
O4-C5-C11	118.1
N6-C5-C11	122.9
C5-N6-C7	116.5
N6-C7-N8	126.6
C7-N8-C9	115.5
N8-C9-Cl10	116.9
N8-C9-C11	124.4
Cl10-C9-C11	118.7
C9-C11-S12	122.0